Calculated conformers of O=C(NCCO)Nc1ccc(Cl)cc1 (isolated molecules, atoms numbered as in the SMILES, hydrogens last, from a machine-learned potential, ±0.4 kJ/mol):

conformer  shape                                                                                                                     ΔE (kJ/mol)
1          O1-C2-N3-C4 152°; C2-N3-C4-C5 100°; N3-C4-C5-O6 -72°; C4-C5-O6-H20 161°; O1-C2-N7-C8 -1°; hydrogen bond N7-H···O6 1.93 Å  0.00
2          O1-C2-N3-C4 -12°; C2-N3-C4-C5 -80°; N3-C4-C5-O6 -61°; C4-C5-O6-H20 170°; O1-C2-N7-C8 1°                                   0.69
3          O1-C2-N3-C4 11°; C2-N3-C4-C5 -173°; N3-C4-C5-O6 -58°; C4-C5-O6-H20 177°; O1-C2-N7-C8 -1°                                  2.79
4          O1-C2-N3-C4 -10°; C2-N3-C4-C5 -180°; N3-C4-C5-O6 56°; C4-C5-O6-H20 72°; O1-C2-N7-C8 0°                                    3.66
5          O1-C2-N3-C4 -13°; C2-N3-C4-C5 -84°; N3-C4-C5-O6 -58°; C4-C5-O6-H20 -79°; O1-C2-N7-C8 0°                                   4.15